# Enthalpies of homolysis (computed, isolated molecules, 298.15 K, ±2 kJ/mol)

## NC(=O)c1ccc2nc(C(=O)O)[nH]c2c1

bond: radicals formed | enthalpy of homolysis (kJ/mol)
C-H: NC(=O)c1c[c]c2nc(C(=O)O)[nH]c2c1 + [H] | 482
O-H: NC(=O)c1ccc2nc(C([O])=O)[nH]c2c1 + [H] | 478
C-H: NC(=O)c1[c]c2[nH]c(C(=O)O)nc2cc1 + [H] | 473
C-O: NC(=O)c1ccc2nc([C]=O)[nH]c2c1 + [OH] | 473
C-H: NC(=O)c1[c]cc2nc(C(=O)O)[nH]c2c1 + [H] | 466
C-C: NC(=O)c1ccc2n[c][nH]c2c1 + O=[C]O | 463
N-H: [NH]C(=O)c1ccc2nc(C(=O)O)[nH]c2c1 + [H] | 462
N-H: NC(=O)c1ccc2c(c1)[N]C(C(=O)O)=N2 + [H] | 446
C-C: N[C]=O + O=C(O)c1nc2cc[c]cc2[nH]1 | 423
C-N: [NH2] + O=[C]c1ccc2nc(C(=O)O)[nH]c2c1 | 411

## Nc1ncc(Br)cn1

C-N: [NH2] + Brc1cn[c]nc1 | 469
C-H: Nc1n[c]c(Br)cn1 + [H] | 451
N-H: [NH]c1ncc(Br)cn1 + [H] | 433
C-Br: Nc1nc[c]cn1 + [Br] | 348

## C=CCc1cc(Cc2ccccc2)[nH]n1

C-H: C=CCc1[c]c(Cc2ccccc2)[nH]n1 + [H] | 504
C-H: C=CCc1cc(Cc2cc[c]cc2)[nH]n1 + [H] | 473
C-H: C=CCc1cc(Cc2[c]cccc2)[nH]n1 + [H] | 472
C-H: C=CCc1cc(Cc2c[c]ccc2)[nH]n1 + [H] | 471
C-H: [CH]=CCc1cc(Cc2ccccc2)[nH]n1 + [H] | 465
C-H: C=[C]Cc1cc(Cc2ccccc2)[nH]n1 + [H] | 453
N-H: C=CCC1=N[N]C(Cc2ccccc2)=C1 + [H] | 431
C-C: C=CCc1c[c][nH]n1 + [CH2]c1ccccc1 | 412
C-C: [CH2]C=C + [c]1cc(Cc2ccccc2)[nH]n1 | 393
C-C: [CH2]c1cc(CC=C)n[nH]1 + [c]1ccccc1 | 380
C-C: [CH]=C + [CH2]c1cc(Cc2ccccc2)[nH]n1 | 379
C-H: C=CCc1cc([CH]c2ccccc2)[nH]n1 + [H] | 343
C-H: C=C[CH]c1cc(Cc2ccccc2)[nH]n1 + [H] | 340

## C[Si](C)(C)C1=CC1c1ccc([N+](=O)[O-])cc1

C-H: C[Si](C)(C)C1=CC1c1c[c]c([N+](=O)[O-])cc1 + [H] | 481
C-H: C[Si](C)(C)C1=CC1c1[c]cc([N+](=O)[O-])cc1 + [H] | 475
C-C: C[Si](C)(C)C1=C[CH]1 + O=[N+]([O-])c1cc[c]cc1 | 454
C-Si: C[Si](C)C + O=[N+]([O-])c1ccc(C2[C]=C2)cc1 | 445
C-H: C[Si](C)(C)C1=[C]C1c1ccc([N+](=O)[O-])cc1 + [H] | 435
C-H: [CH2][Si](C)(C)C1=CC1c1ccc([N+](=O)[O-])cc1 + [H] | 424
C-Si: [CH3] + C[Si](C)C1=CC1c1ccc([N+](=O)[O-])cc1 | 383
C-H: C[Si](C)(C)C1=C[C]1c1ccc([N+](=O)[O-])cc1 + [H] | 372
C-N: C[Si](C)(C)C1=CC1c1cc[c]cc1 + O=[N+][O-] | 315

## CN(CO)C(=O)CC(=O)O

O-H: CN(CO)C(=O)CC([O])=O + [H] | 467
C-O: CN(CO)C(=O)C[C]=O + [OH] | 463
O-H: CN(C[O])C(=O)CC(=O)O + [H] | 450
C-N: C[N]CO + O=[C]CC(=O)O | 399
C-H: [CH2]N(CO)C(=O)CC(=O)O + [H] | 398
C-H: CN(CO)C(=O)[CH]C(=O)O + [H] | 391
C-H: CN([CH]O)C(=O)CC(=O)O + [H] | 391
C-N: C[N]C(=O)CC(=O)O + [CH2]O | 388
C-N: [CH3] + O=C(O)CC(=O)[N]CO | 386
C-O: [CH2]N(C)C(=O)CC(=O)O + [OH] | 382
C-C: [CH2]C(=O)N(C)CO + O=[C]O | 374
C-C: CN([C]=O)CO + [CH2]C(=O)O | 348

## C#CC1COC(=O)C1C(F)F

C-H: [C]#CC1COC(=O)C1C(F)F + [H] | 560
C-C: [C]#C + O=C1OC[CH]C1C(F)F | 512
C-F: C#CC1COC(=O)C1[CH]F + [F] | 503
C-H: C#CC1COC(=O)C1[C](F)F + [H] | 431
C-H: C#CC1[CH]OC(=O)C1C(F)F + [H] | 414
C-H: C#CC1COC(=O)[C]1C(F)F + [H] | 409
C-C: C#CC1[CH]C(=O)OC1 + F[CH]F | 376
C-H: C#C[C]1COC(=O)C1C(F)F + [H] | 367

## CC(CCCl)Cc1ccccc1

C-H: CC(CCCl)Cc1cc[c]cc1 + [H] | 472
C-H: CC(CCCl)Cc1c[c]ccc1 + [H] | 471
C-H: CC(CCCl)Cc1[c]cccc1 + [H] | 469
C-C: [CH2]C(C)CCCl + [c]1ccccc1 | 432
C-H: [CH2]C(CCCl)Cc1ccccc1 + [H] | 426
C-H: CC([CH]CCl)Cc1ccccc1 + [H] | 412
C-H: CC(C[CH]Cl)Cc1ccccc1 + [H] | 405
C-H: C[C](CCCl)Cc1ccccc1 + [H] | 404
C-C: [CH3] + ClCC[CH]Cc1ccccc1 | 371
C-C: [CH2]C(C)Cc1ccccc1 + [CH2]Cl | 371
C-C: C[CH]Cc1ccccc1 + [CH2]CCl | 370
C-H: CC([CH]c1ccccc1)CCCl + [H] | 369
C-Cl: [CH2]CC(C)Cc1ccccc1 + [Cl] | 355
C-C: C[CH]CCCl + [CH2]c1ccccc1 | 320